Bond dissociation enthalpies (calculated, gas phase, 298.15 K, machine-learned potential, ±2 kJ/mol):

N#CC1CC1c1ccccc1

{"bond": "C-H", "radicals_formed": "N#CC1C[C]1c1ccccc1 + hydrogen atom ([H])", "bond_dissociation_enthalpy_kj_per_mol": 409.9}
{"bond": "C-H", "radicals_formed": "N#C[C]1CC1c1ccccc1 + hydrogen atom ([H])", "bond_dissociation_enthalpy_kj_per_mol": 432.2}
{"bond": "C-H", "radicals_formed": "N#CC1[CH]C1c1ccccc1 + hydrogen atom ([H])", "bond_dissociation_enthalpy_kj_per_mol": 457.1}
{"bond": "C-H", "radicals_formed": "N#CC1CC1c1[c]cccc1 + hydrogen atom ([H])", "bond_dissociation_enthalpy_kj_per_mol": 470.9}
{"bond": "C-C", "radicals_formed": "N#CC1[CH]C1 + phenyl radical ([c]1ccccc1)", "bond_dissociation_enthalpy_kj_per_mol": 471.0}
{"bond": "C-H", "radicals_formed": "N#CC1CC1c1c[c]ccc1 + hydrogen atom ([H])", "bond_dissociation_enthalpy_kj_per_mol": 471.7}
{"bond": "C-H", "radicals_formed": "N#CC1CC1c1cc[c]cc1 + hydrogen atom ([H])", "bond_dissociation_enthalpy_kj_per_mol": 472.9}
{"bond": "C-C", "radicals_formed": "[C]#N + [CH]1CC1c1ccccc1", "bond_dissociation_enthalpy_kj_per_mol": 538.2}

CCN1CCOC(N)C1

{"bond": "C-N", "radicals_formed": "ethyl radical ([CH2]C) + NC1C[N]CCO1", "bond_dissociation_enthalpy_kj_per_mol": 336.5}
{"bond": "C-C", "radicals_formed": "methyl radical ([CH3]) + [CH2]N1CCOC(N)C1", "bond_dissociation_enthalpy_kj_per_mol": 342.9}
{"bond": "C-N", "radicals_formed": "CCN1C[CH]OCC1 + amino radical ([NH2])", "bond_dissociation_enthalpy_kj_per_mol": 380.7}
{"bond": "C-H", "radicals_formed": "C[CH]N1CCOC(N)C1 + hydrogen atom ([H])", "bond_dissociation_enthalpy_kj_per_mol": 386.9}
{"bond": "C-H", "radicals_formed": "CCN1[CH]C(N)OCC1 + hydrogen atom ([H])", "bond_dissociation_enthalpy_kj_per_mol": 387.6}
{"bond": "C-H", "radicals_formed": "CCN1[CH]COC(N)C1 + hydrogen atom ([H])", "bond_dissociation_enthalpy_kj_per_mol": 389.1}
{"bond": "C-H", "radicals_formed": "CCN1CCO[C](N)C1 + hydrogen atom ([H])", "bond_dissociation_enthalpy_kj_per_mol": 399.7}
{"bond": "C-H", "radicals_formed": "CCN1C[CH]OC(N)C1 + hydrogen atom ([H])", "bond_dissociation_enthalpy_kj_per_mol": 405.3}
{"bond": "C-H", "radicals_formed": "[CH2]CN1CCOC(N)C1 + hydrogen atom ([H])", "bond_dissociation_enthalpy_kj_per_mol": 423.0}
{"bond": "N-H", "radicals_formed": "CCN1CCOC([NH])C1 + hydrogen atom ([H])", "bond_dissociation_enthalpy_kj_per_mol": 430.1}

NCC(CF)c1ccc(N)cc1

{"bond": "C-C", "radicals_formed": "[CH2]N + Nc1ccc([CH]CF)cc1", "bond_dissociation_enthalpy_kj_per_mol": 294.9}
{"bond": "C-C", "radicals_formed": "NC[CH]c1ccc(N)cc1 + [CH2]F", "bond_dissociation_enthalpy_kj_per_mol": 333.5}
{"bond": "C-N", "radicals_formed": "amino radical ([NH2]) + [CH2]C(CF)c1ccc(N)cc1", "bond_dissociation_enthalpy_kj_per_mol": 360.2}
{"bond": "C-H", "radicals_formed": "NC[C](CF)c1ccc(N)cc1 + hydrogen atom ([H])", "bond_dissociation_enthalpy_kj_per_mol": 370.4}
{"bond": "N-H", "radicals_formed": "[NH]c1ccc(C(CN)CF)cc1 + hydrogen atom ([H])", "bond_dissociation_enthalpy_kj_per_mol": 379.5}
{"bond": "C-H", "radicals_formed": "N[CH]C(CF)c1ccc(N)cc1 + hydrogen atom ([H])", "bond_dissociation_enthalpy_kj_per_mol": 381.6}
{"bond": "C-H", "radicals_formed": "NCC([CH]F)c1ccc(N)cc1 + hydrogen atom ([H])", "bond_dissociation_enthalpy_kj_per_mol": 415.3}
{"bond": "N-H", "radicals_formed": "[NH]CC(CF)c1ccc(N)cc1 + hydrogen atom ([H])", "bond_dissociation_enthalpy_kj_per_mol": 417.7}
{"bond": "C-C", "radicals_formed": "NC[CH]CF + Nc1cc[c]cc1", "bond_dissociation_enthalpy_kj_per_mol": 433.3}
{"bond": "C-N", "radicals_formed": "NCC(CF)c1cc[c]cc1 + amino radical ([NH2])", "bond_dissociation_enthalpy_kj_per_mol": 435.9}
{"bond": "C-H", "radicals_formed": "NCC(CF)c1[c]cc(N)cc1 + hydrogen atom ([H])", "bond_dissociation_enthalpy_kj_per_mol": 470.8}
{"bond": "C-F", "radicals_formed": "[CH2]C(CN)c1ccc(N)cc1 + fluorine atom ([F])", "bond_dissociation_enthalpy_kj_per_mol": 471.7}
{"bond": "C-H", "radicals_formed": "NCC(CF)c1c[c]c(N)cc1 + hydrogen atom ([H])", "bond_dissociation_enthalpy_kj_per_mol": 473.6}